# Enthalpies of homolysis (computed, isolated molecules, 298.15 K, machine-learned potential, ±0.5 kcal/mol)

## NC(=O)c1ccc(Cl)s1

bond,radicals formed,enthalpy of homolysis (kcal/mol)
C-H,NC(=O)c1c[c]c(Cl)s1 + [H],117.1
C-H,NC(=O)c1[c]cc(Cl)s1 + [H],114.4
N-H,[NH]C(=O)c1ccc(Cl)s1 + [H],110.5
C-C,N[C]=O + Clc1cc[c]s1,105.6
C-Cl,NC(=O)c1cc[c]s1 + [Cl],97.6
C-N,[NH2] + O=[C]c1ccc(Cl)s1,97.1

## COC(=O)c1nc(N)cc(Br)n1

bond,radicals formed,enthalpy of homolysis (kcal/mol)
C-H,COC(=O)c1nc(N)[c]c(Br)n1 + [H],115.4
C-N,COC(=O)c1n[c]cc(Br)n1 + [NH2],109.1
N-H,COC(=O)c1nc([NH])cc(Br)n1 + [H],102.3
C-H,[CH2]OC(=O)c1nc(N)cc(Br)n1 + [H],99.1
C-O,C[O] + Nc1cc(Br)nc([C]=O)n1,98.7
C-C,CO[C]=O + Nc1cc(Br)n[c]n1,97.7
C-O,[CH3] + Nc1cc(Br)nc(C([O])=O)n1,86.5
C-Br,COC(=O)c1n[c]cc(N)n1 + [Br],77.5

## CC(C)(C)c1cc([N+](=O)[O-])nc(O)n1

bond,radicals formed,enthalpy of homolysis (kcal/mol)
C-O,CC(C)(C)c1cc([N+](=O)[O-])n[c]n1 + [OH],118.9
C-H,CC(C)(C)c1[c]c([N+](=O)[O-])nc(O)n1 + [H],117.0
O-H,CC(C)(C)c1cc([N+](=O)[O-])nc([O])n1 + [H],105.4
C-H,[CH2]C(C)(C)c1cc([N+](=O)[O-])nc(O)n1 + [H],102.6
C-C,C[C](C)C + O=[N+]([O-])c1c[c]nc(O)n1,99.4
C-C,[CH3] + C[C](C)c1cc([N+](=O)[O-])nc(O)n1,75.7
C-N,CC(C)(C)c1c[c]nc(O)n1 + O=[N+][O-],64.7

## FC(F)(F)COc1cccc(S)c1

bond,radicals formed,enthalpy of homolysis (kcal/mol)
C-F,[F] + F[C](F)COc1cccc(S)c1,127.2
C-H,FC(F)(F)COc1cc[c]c(S)c1 + [H],114.0
C-H,FC(F)(F)COc1[c]c(S)ccc1 + [H],113.4
C-H,FC(F)(F)COc1[c]ccc(S)c1 + [H],113.4
C-H,FC(F)(F)COc1c[c]cc(S)c1 + [H],112.8
C-O,[O]CC(F)(F)F + Sc1c[c]ccc1,101.6
C-H,FC(F)(F)[CH]Oc1cccc(S)c1 + [H],97.4
C-C,F[C](F)F + [CH2]Oc1cccc(S)c1,94.8
C-S,FC(F)(F)COc1c[c]ccc1 + [SH],87.7
S-H,FC(F)(F)COc1cccc([S])c1 + [H],80.4
C-O,[CH2]C(F)(F)F + [O]c1cccc(S)c1,65.6

## CC(=O)CCC(C)N(C)C

bond,radicals formed,enthalpy of homolysis (kcal/mol)
C-H,[CH2]C(CCC(C)=O)N(C)C + [H],100.2
C-H,CC(=O)C[CH]C(C)N(C)C + [H],98.7
C-H,[CH2]C(=O)CCC(C)N(C)C + [H],96.3
C-H,CC(=O)[CH]CC(C)N(C)C + [H],91.6
C-H,C[C](CCC(C)=O)N(C)C + [H],91.4
C-H,[CH2]N(C)C(C)CCC(C)=O + [H],89.3
C-C,[CH2]C(C)=O + [CH2]C(C)N(C)C,84.3
C-C,C[C]=O + [CH2]CC(C)N(C)C,84.1
C-C,[CH3] + CC(CC[C]=O)N(C)C,83.9
C-C,[CH2]CC(C)=O + C[CH]N(C)C,80.8
C-C,CC(=O)CC[CH]N(C)C + [CH3],80.6
C-N,C[CH]CCC(C)=O + C[N]C,77.9
C-N,C[N]C(C)CCC(C)=O + [CH3],76.3